Tautomers (calculated, gas phase, 298.15 K, ±1.4 to 3 kJ/mol):

tautomer A	tautomer B	ΔH (A to B) (kJ/mol)	ΔG (A to B) (kJ/mol)
CSN1CCC(C(N)=O)CC1	CSN1CCC(C(=N)O)CC1	65.5	68.4
CSN1CCC(C(N)=O)CC1	CSN1CCC(=C(N)O)CC1	98.0	100.6
Sc1nc2ccc(-c3ccccc3)cc2[nH]1	S=c1[nH]c2ccc(-c3ccccc3)cc2[nH]1	-35.5	-32.7
Sc1nc2ccc(-c3ccccc3)cc2[nH]1	Sc1nc2cc(-c3ccccc3)ccc2[nH]1	0.5	0.4
C#CCNc1cccc(O)c1	C#CCN=C1C=CCC(=O)C1	72.9	70.4
C#CCNc1cccc(O)c1	C#CCN=C1CC=CC(=O)C1	75.3	73.1
C#CCNc1cccc(O)c1	C#CCNC1=CC(=O)C=CC1	47.8	45.1
C#CCNc1cccc(O)c1	C#CCNC1=CC=CC(=O)C1	57.1	52.9
COc1ccc(CC(=O)N(C)CCl)cc1	COc1ccc(C=C(O)N(C)CCl)cc1	75.8	79.3
NCC(=O)C(=O)O	N=CC(O)=C(O)O	65.3	69.2
NCC(=O)C(=O)O	N=CC(=O)C(O)O	89.6	91.5
NCC(=O)C(=O)O	NC=C(O)C(=O)O	-19.9	-16.7
NCC(=O)C(=O)O	N=CC(O)C(=O)O	8.8	13.5
Nc1ccccn1	N=c1cccc[nH]1	56.9	56.8